Bonds broken and formed, computed (gas phase, 298.15 K, bond dissociation enthalpies in kJ/mol, machine-learned potential, ±1.9 kJ/mol):

CP(C)C(C=O)CCF + hydrogen, [H][H] -> hydrogen fluoride, F + CCC(C=O)P(C)C; broken F-C in CP(C)C(C=O)CCF 476.6, H-H in hydrogen, [H][H] 435.4; formed F-H in hydrogen fluoride, F 570.3, C-H in CCC(C=O)P(C)C 426.0; ΔH 912.0 - 996.3 = -84.3 kJ/mol

CCCCN + hydrogen sulfide, S -> CC(S)CCN + hydrogen, [H][H]; broken C-H in CCCCN 411.5, S-H in hydrogen sulfide, S 380.5; formed C-S in CC(S)CCN 310.7, H-H in hydrogen, [H][H] 435.4; ΔH 792.0 - 746.1 = 45.9 kJ/mol